**Calculated geometry and vibrations (gas phase, Å, at the energy minimum)**

**C[P@@](C[C@@H](S[C@H]1CCCN1)C(=O)Nc1ncco1)c1cccnn1, C15H20N5O2PS**

44
C[P@@](C[C@@H](S[C@H]1CCCN1)C(=O)Nc1ncco1)c1cccnn1
H 0.89 -4.16 -0.29
C 1.71 2.67 -3.16
H 0.94 3.55 1.17
C 2.04 0.27 0.29
H -0.64 -2.97 1.81
H -1.64 1.77 4.05
H 0.37 2.00 -4.75
C 1.30 0.95 -1.95
N 0.17 -2.39 -1.23
C 1.83 -0.82 1.34
O 2.71 1.25 0.55
H -1.94 0.31 3.09
H 0.70 -2.68 -2.04
O 2.03 2.08 -1.95
H -1.56 -3.47 -1.88
C -0.47 3.50 -0.46
N 1.36 0.09 -0.88
H -2.00 3.01 -1.92
C 0.54 -3.15 -0.04
H -1.64 -1.70 -2.05
N -1.41 1.19 0.70
H 2.19 3.61 -3.38
H -1.07 -4.32 0.78
C -1.80 -2.44 0.01
C -0.77 -3.27 0.78
N -1.97 1.62 -0.43
C 0.11 3.05 0.70
H 2.70 -0.70 2.00
H -0.13 4.39 -0.97
H 0.59 -1.24 3.03
H -2.81 -2.83 0.11
S 2.06 -2.54 0.78
C 0.56 -0.58 2.15
C -1.22 0.83 3.71
H -0.98 0.23 4.60
N 0.57 0.75 -3.00
C -0.40 1.87 1.26
H 0.82 -0.78 -1.02
C -1.51 2.73 -1.00
P 0.34 1.15 2.79
H -0.33 -0.81 1.57
C 0.83 1.87 -3.79
H -1.81 -1.40 0.34
C -1.28 -2.51 -1.42

Harmonic vibrations (cm^-1): 23, 34, 44, 48, 60, 74, 81, 89, 100, 125, 138, 154, 159, 175, 198, 207, 211, 248, 254, 277, 306, 320, 347, 348, 368, 380, 402, 420, 469, 492, 545, 569, 614, 622, 636, 681, 706, 717, 721, 722, 741, 756, 764, 804, 812, 818, 853, 871, 877, 887, 906, 911, 915, 929, 935, 946, 958, 964, 979, 992, 1010, 1013, 1028, 1064, 1068, 1088, 1096, 1098, 1100, 1127, 1138, 1143, 1160, 1167, 1177, 1194, 1212, 1220, 1223, 1265, 1269, 1278, 1281, 1316, 1324, 1326, 1333, 1339, 1364, 1377, 1393, 1436, 1443, 1452, 1460, 1467, 1480, 1506, 1513, 1531, 1562, 1576, 1588, 1608, 1687, 1750, 2981, 3001, 3010, 3033, 3050, 3064, 3068, 3071, 3109, 3125, 3125, 3130, 3133, 3146, 3191, 3203, 3214, 3272, 3309, 3536
Zero-point energy: 9.529 eV
Entropy at 298.15 K (vibrations below 60 cm^-1 counted as 60): 666.3 J/(mol K)
Rotational constants (GHz): 0.272, 0.216, 0.177

**C[P@@](C[C@H](S[C@@H]1CCCN1)C(=O)Nc1ncco1)c1cccnn1, C15H20N5O2PS**

44
C[P@@](C[C@H](S[C@@H]1CCCN1)C(=O)Nc1ncco1)c1cccnn1
H -0.20 -0.64 2.44
C -4.36 0.51 1.94
N 4.10 0.53 -2.30
H 2.55 0.06 1.40
H 2.04 -0.18 3.07
C -3.67 -0.68 2.17
H 1.26 -3.47 0.58
H 1.52 -0.80 -0.76
H -0.52 -0.08 -1.02
H 3.14 -2.18 1.26
H -5.02 0.92 2.69
C 1.22 1.08 -1.50
C 0.47 -0.47 1.59
H -3.66 3.37 -1.03
H -4.63 2.08 0.50
H -0.60 -1.76 0.42
C 2.28 -2.05 1.92
O 3.79 -1.42 -1.25
H 0.39 -3.11 2.08
N 0.37 -1.56 0.63
H 6.17 0.17 -2.80
C -0.16 0.94 -0.85
O 1.58 2.06 -2.10
C 1.93 -0.55 2.05
N 1.97 -0.06 -1.31
N -2.66 -0.63 0.11
C -4.14 1.14 0.74
H -3.77 -1.22 3.10
H 5.71 -2.24 -1.48
H -0.76 2.40 -2.31
C 5.10 -1.38 -1.69
C -3.26 0.54 -0.16
C 1.03 -2.68 1.30
C -3.80 2.72 -1.89
N -2.85 -1.23 1.29
C 3.28 -0.24 -1.66
C -1.16 1.96 -1.39
P -2.78 1.19 -1.81
S -0.05 1.16 0.95
H -4.85 2.47 -1.99
C 5.28 -0.21 -2.32
H -3.50 3.27 -2.79
H -1.29 2.78 -0.68
H 2.52 -2.51 2.88

Harmonic vibrations (cm^-1): 21, 26, 30, 40, 54, 60, 71, 85, 88, 95, 119, 144, 158, 172, 185, 191, 221, 253, 258, 268, 287, 309, 320, 330, 369, 373, 398, 411, 476, 498, 531, 608, 626, 637, 646, 682, 713, 716, 743, 750, 759, 764, 786, 792, 799, 808, 814, 854, 872, 874, 894, 916, 920, 922, 925, 958, 961, 966, 976, 982, 1006, 1012, 1022, 1065, 1072, 1094, 1099, 1105, 1108, 1134, 1138, 1151, 1167, 1173, 1177, 1198, 1209, 1218, 1224, 1239, 1259, 1270, 1271, 1291, 1312, 1325, 1326, 1339, 1373, 1381, 1382, 1389, 1451, 1455, 1471, 1475, 1482, 1496, 1513, 1530, 1577, 1590, 1609, 1628, 1652, 1795, 2984, 3003, 3029, 3037, 3075, 3083, 3084, 3094, 3102, 3117, 3120, 3128, 3137, 3191, 3204, 3216, 3264, 3274, 3310, 3493
Zero-point energy: 9.528 eV
Entropy at 298.15 K (vibrations below 60 cm^-1 counted as 60): 679.0 J/(mol K)
Rotational constants (GHz): 0.366, 0.145, 0.114

**C[P@@](C/C=C/[C@@H]1CCN[C@@H](N)C1)n1nnnc1C#COC(F)(F)F, C13H18F3N6OP**

42
C[P@@](C/C=C/[C@@H]1CCN[C@@H](N)C1)n1nnnc1C#COC(F)(F)F
H 3.05 -0.67 3.36
C -2.37 1.24 0.35
F -1.98 -0.38 4.57
C -2.46 1.41 -1.05
H 0.28 -2.02 0.12
C -0.05 -0.81 -1.55
C 1.37 -0.13 0.43
C 3.63 0.12 1.56
N 3.75 1.47 1.03
N -2.68 0.41 -1.92
C 2.47 2.09 0.69
C -1.03 -1.72 -2.23
H 2.68 3.05 0.22
F -1.20 -1.14 2.71
H 3.66 0.85 3.45
N 3.07 0.24 2.90
C 1.59 1.23 -0.21
H 3.22 -1.00 -0.23
H 1.94 2.29 1.62
H 0.14 0.14 -2.04
N -2.64 0.96 -3.16
H 0.64 1.73 -0.39
H -1.00 -1.60 -3.32
C -2.15 -0.41 3.27
O -2.10 0.90 2.83
F -3.32 -0.96 2.99
H 0.88 0.03 1.40
C 0.49 -1.06 -0.35
N -2.32 2.55 -1.70
C -3.76 -1.83 -3.00
N -2.44 2.22 -3.01
H 2.58 -1.74 1.23
H -3.42 -1.41 -3.94
H 4.34 1.44 0.21
C -2.24 1.05 1.53
H -3.72 -2.92 -3.05
C 2.72 -0.79 0.72
H 4.64 -0.30 1.56
H -4.79 -1.54 -2.81
P -2.72 -1.33 -1.60
H -0.84 -2.76 -1.99
H 2.08 1.10 -1.18

Harmonic vibrations (cm^-1): 8, 11, 22, 27, 33, 44, 53, 77, 88, 107, 115, 127, 160, 169, 195, 204, 217, 245, 276, 284, 296, 308, 330, 343, 361, 388, 392, 404, 418, 446, 455, 469, 490, 520, 533, 545, 614, 621, 642, 689, 714, 720, 721, 727, 738, 770, 797, 834, 838, 856, 874, 886, 896, 921, 932, 945, 980, 1003, 1003, 1017, 1032, 1048, 1059, 1094, 1115, 1120, 1124, 1132, 1149, 1164, 1199, 1202, 1226, 1247, 1260, 1263, 1270, 1294, 1298, 1304, 1327, 1332, 1332, 1339, 1342, 1363, 1387, 1390, 1410, 1413, 1435, 1456, 1463, 1475, 1476, 1490, 1497, 1501, 1557, 1639, 1710, 2380, 2982, 3005, 3015, 3020, 3041, 3041, 3054, 3061, 3068, 3102, 3106, 3109, 3129, 3151, 3163, 3504, 3527, 3596
Zero-point energy: 8.796 eV
Entropy at 298.15 K (vibrations below 60 cm^-1 counted as 60): 689.5 J/(mol K)
Rotational constants (GHz): 0.245, 0.169, 0.128

**C[P@@](C/C=C/[C@H]1CCN[C@H](N)C1)n1nnnc1C#COC(F)(F)F, C13H18F3N6OP**

42
C[P@@](C/C=C/[C@H]1CCN[C@H](N)C1)n1nnnc1C#COC(F)(F)F
N -4.20 -0.85 0.06
H -1.41 -1.39 3.16
H 2.38 -2.83 0.53
N -3.39 0.15 0.48
H 0.88 -1.42 -0.83
H -1.27 -1.73 0.11
F 0.79 3.23 -2.14
P -2.76 0.29 2.13
C 3.66 -1.64 -0.73
H 4.67 -0.14 -1.65
N 3.93 -0.24 -0.97
H 3.06 -1.40 1.30
C -1.90 -1.34 2.19
N -4.35 -0.71 -1.21
H -4.99 0.74 2.95
H 0.75 -0.71 2.16
C -2.18 1.98 -0.60
C 2.75 0.53 -1.37
C 0.05 4.24 -1.74
H -2.63 -2.15 2.12
F -0.81 4.54 -2.69
N -3.64 0.35 -1.68
H 2.92 -3.28 -1.73
C -3.05 0.87 -0.62
H -4.05 -0.25 4.07
C -4.31 -0.10 3.02
H 2.30 0.15 -2.30
C 1.72 0.46 -0.26
H 2.13 0.94 0.64
C -0.90 -1.42 1.08
N 3.16 -2.32 -1.94
C -1.42 2.91 -0.61
C 1.35 -0.99 0.06
C 0.38 -1.04 1.19
H -4.79 -0.99 2.63
H 3.06 1.56 -1.54
H 3.89 -2.35 -2.65
F 0.81 5.27 -1.48
O -0.60 3.93 -0.55
H 0.82 1.01 -0.55
H 4.60 -2.08 -0.38
C 2.62 -1.78 0.37

Harmonic vibrations (cm^-1): 0, 14, 23, 33, 36, 47, 51, 71, 79, 85, 110, 125, 164, 175, 190, 206, 220, 233, 241, 284, 291, 306, 330, 349, 354, 386, 388, 409, 426, 454, 455, 460, 487, 510, 531, 545, 562, 621, 642, 680, 698, 716, 720, 724, 737, 776, 829, 833, 840, 855, 872, 886, 897, 926, 933, 944, 997, 1003, 1007, 1029, 1044, 1052, 1058, 1106, 1114, 1120, 1124, 1135, 1152, 1176, 1191, 1198, 1225, 1234, 1245, 1249, 1268, 1283, 1304, 1305, 1326, 1330, 1331, 1333, 1353, 1369, 1375, 1389, 1409, 1412, 1445, 1454, 1463, 1476, 1476, 1490, 1502, 1512, 1556, 1651, 1713, 2380, 3000, 3002, 3025, 3034, 3039, 3040, 3048, 3082, 3084, 3090, 3101, 3108, 3129, 3142, 3149, 3490, 3532, 3578
Zero-point energy: 8.790 eV
Entropy at 298.15 K (vibrations below 60 cm^-1 counted as 60): 696.4 J/(mol K)
Rotational constants (GHz): 0.204, 0.166, 0.108

**C[P@@](C/C=C/[C@@H]1CN[C@@H]2CCCC[C@@H]12)C1C[C@H]2CCCC[C@@H]2C1, C21H36NP**

59
C[P@@](C/C=C/[C@@H]1CN[C@@H]2CCCC[C@@H]12)C1C[C@H]2CCCC[C@@H]2C1
C 0.09 1.90 0.09
P 1.01 -1.62 0.89
H -3.06 -5.00 -1.15
H -1.20 4.02 -0.71
H 5.23 3.35 -0.98
C 2.73 5.68 -1.71
C 4.14 5.17 -1.38
H -0.86 -2.39 -1.24
C 1.82 3.60 -0.64
C 1.77 5.12 -0.68
H 0.99 -3.92 0.31
H 2.57 -1.97 -0.94
H -3.96 -6.16 1.07
C -0.58 -3.74 1.81
H -2.75 -5.27 3.03
H -1.11 -0.73 1.63
H 2.70 6.77 -1.72
C -1.84 -4.40 1.26
C 3.20 3.10 -0.26
C -2.21 -3.49 0.10
H -4.91 -3.30 0.59
H 2.44 5.33 -2.71
C -4.56 -4.28 0.23
C -3.01 -4.60 2.20
H 0.95 3.40 1.30
H -2.53 -2.53 0.53
H -1.57 -5.37 0.84
C 4.22 3.65 -1.26
H -3.28 -3.63 2.65
H -0.95 -0.52 -0.12
C -0.42 -0.44 0.83
C 0.17 -3.23 0.54
N 0.36 5.44 -0.87
H -0.80 4.84 0.80
C 0.63 3.27 0.26
C 1.76 -1.26 -0.75
C -0.38 4.41 -0.11
H 4.85 5.52 -2.14
H -5.39 -4.72 -0.33
H 3.24 2.00 -0.24
C -4.20 -5.15 1.43
H -3.64 -3.38 -1.52
H 0.04 -4.41 2.41
H 0.46 1.20 2.02
H 2.07 5.49 0.31
H 2.18 -0.26 -0.74
C -3.37 -4.05 -0.70
H 4.46 5.62 -0.43
H 1.03 -1.32 -1.56
H -0.30 1.65 -0.90
H -5.07 -5.25 2.08
C -0.87 -3.28 -0.61
H 3.44 3.45 0.75
H -0.86 -2.90 2.45
C 0.06 0.96 1.03
H -0.67 -4.14 -1.26
H 0.14 5.34 -1.85
H 4.02 3.21 -2.24
H 1.59 3.24 -1.66

Harmonic vibrations (cm^-1): 10, 21, 23, 38, 53, 78, 81, 122, 128, 130, 173, 181, 193, 202, 210, 242, 258, 266, 290, 310, 318, 326, 333, 336, 388, 403, 427, 440, 449, 469, 473, 496, 504, 524, 555, 594, 604, 679, 688, 704, 732, 792, 793, 807, 819, 841, 844, 854, 856, 862, 872, 890, 907, 915, 923, 930, 933, 948, 951, 957, 964, 967, 987, 997, 1030, 1035, 1057, 1063, 1073, 1074, 1078, 1084, 1092, 1096, 1111, 1125, 1130, 1134, 1136, 1142, 1152, 1173, 1175, 1186, 1211, 1213, 1230, 1232, 1236, 1242, 1256, 1269, 1280, 1290, 1290, 1294, 1299, 1300, 1316, 1317, 1321, 1326, 1327, 1336, 1341, 1346, 1346, 1347, 1372, 1374, 1375, 1377, 1382, 1385, 1387, 1404, 1406, 1407, 1413, 1456, 1466, 1469, 1474, 1488, 1489, 1491, 1492, 1493, 1495, 1497, 1503, 1506, 1506, 1513, 1713, 2962, 2970, 2978, 2982, 3009, 3010, 3011, 3014, 3016, 3017, 3019, 3021, 3022, 3025, 3026, 3028, 3028, 3044, 3050, 3065, 3067, 3069, 3074, 3077, 3078, 3079, 3080, 3083, 3084, 3094, 3096, 3106, 3111, 3125, 3137, 3502
Zero-point energy: 14.671 eV
Entropy at 298.15 K (vibrations below 60 cm^-1 counted as 60): 663.1 J/(mol K)
Rotational constants (GHz): 0.576, 0.079, 0.074

**C[P@@](C/C=C/[C@@H]1CN[C@@H]2CCCC[C@H]12)[C@@H]1C[C@H]2CCCC[C@H]2C1, C21H36NP**

59
C[P@@](C/C=C/[C@@H]1CN[C@@H]2CCCC[C@H]12)[C@@H]1C[C@H]2CCCC[C@H]2C1
P -1.37 0.47 -1.12
H 0.83 -0.59 -0.89
H 0.83 2.64 5.07
H -4.15 -4.10 -1.35
H -2.43 -3.99 -1.63
C 3.05 4.15 4.55
C 1.15 1.52 -0.66
H 3.85 2.28 5.22
C 1.74 2.06 4.92
C 1.87 1.44 0.46
C 0.47 0.35 -1.31
H 2.75 1.06 3.31
H -3.62 -1.74 -0.73
C -3.40 -3.95 -2.13
C -3.33 -1.45 -1.74
H 2.94 4.84 2.52
N 4.30 3.20 2.62
H 5.06 3.85 2.50
H 3.95 4.71 4.82
C -1.84 -1.14 -1.88
C -1.65 -1.17 -3.40
C 4.01 2.47 1.38
C -3.50 -5.07 -3.17
H -3.38 -4.50 -5.26
H 2.32 3.50 0.52
C 1.98 2.93 2.56
H -3.14 -6.00 -2.72
C -1.75 -3.58 -4.23
H -1.05 -3.80 -3.43
H 2.03 0.47 0.93
H -1.03 0.80 1.26
C 2.50 2.62 1.14
H -0.61 -1.31 -3.69
C -1.49 0.02 0.66
H -1.15 -3.41 -5.13
C 1.86 1.69 3.44
H -1.99 -0.21 -3.82
C -2.55 -2.32 -3.90
C -3.58 -2.57 -2.76
H -2.14 -5.64 -4.77
H -4.55 -5.24 -3.42
H 2.20 4.80 4.77
H -4.60 -2.51 -3.16
H -2.53 -0.06 0.95
C 2.94 2.87 5.36
H 1.00 1.10 3.12
H 0.99 2.49 -1.12
H 4.58 2.85 0.52
H -3.07 -2.02 -4.81
H 0.68 0.35 -2.38
C -2.69 -4.76 -4.44
H -3.91 -0.56 -2.01
H -1.25 -1.94 -1.42
H 1.64 1.15 5.52
C 3.07 3.89 3.05
H 1.01 3.44 2.51
H 2.87 3.12 6.42
H -0.99 -0.93 0.87
H 4.27 1.41 1.50

Harmonic vibrations (cm^-1): 12, 17, 26, 28, 50, 61, 77, 87, 99, 128, 159, 171, 181, 185, 196, 220, 245, 261, 263, 297, 305, 310, 326, 362, 371, 398, 431, 440, 444, 458, 467, 522, 534, 571, 588, 614, 680, 700, 716, 737, 758, 779, 782, 796, 808, 812, 827, 848, 854, 869, 874, 882, 899, 906, 913, 925, 930, 935, 948, 963, 972, 995, 997, 1000, 1020, 1037, 1041, 1050, 1053, 1058, 1068, 1082, 1084, 1094, 1104, 1115, 1117, 1127, 1134, 1144, 1147, 1172, 1178, 1183, 1202, 1213, 1218, 1237, 1245, 1256, 1262, 1265, 1272, 1281, 1287, 1288, 1302, 1304, 1311, 1318, 1321, 1329, 1333, 1338, 1341, 1346, 1350, 1360, 1369, 1372, 1374, 1378, 1380, 1386, 1389, 1398, 1400, 1409, 1415, 1443, 1457, 1470, 1472, 1484, 1486, 1488, 1490, 1493, 1495, 1502, 1504, 1509, 1519, 1529, 1715, 2944, 2995, 3011, 3014, 3016, 3017, 3018, 3020, 3022, 3025, 3026, 3028, 3028, 3030, 3033, 3040, 3042, 3048, 3048, 3064, 3064, 3066, 3072, 3072, 3076, 3076, 3077, 3082, 3084, 3089, 3094, 3107, 3125, 3127, 3134, 3563
Zero-point energy: 14.674 eV
Entropy at 298.15 K (vibrations below 60 cm^-1 counted as 60): 674.7 J/(mol K)
Rotational constants (GHz): 0.680, 0.070, 0.068